Computed bond strengths (isolated molecules, 298.15 K, from a machine-learned potential, ±0.4 kcal/mol)

C[Si](C)(C)C=CP

bond: radicals formed; bond dissociation enthalpy (kcal/mol)
C-H: [CH2][Si](C)(C)C=CP + [H]; 101.6
C-H: C[Si](C)(C)[C]=CP + [H]; 100.4
C-H: C[Si](C)(C)C=[C]P + [H]; 100.4
C-Si: C[Si](C)C + [CH]=CP; 100.3
C-Si: [CH3] + C[Si](C)C=CP; 91.0
C-P: [CH]=C[Si](C)(C)C + [PH2]; 78.3
P-H: C[Si](C)(C)C=C[PH] + [H]; 75.9

FCC=CP

C-H: FC[C]=CP + [H]; 108.4
C-H: FCC=[C]P + [H]; 103.5
C-C: [CH2]F + [CH]=CP; 100.1
C-F: [F] + [CH2]C=CP; 95.6
C-H: F[CH]C=CP + [H]; 82.8
C-P: [CH]=CCF + [PH2]; 81.9
P-H: FCC=C[PH] + [H]; 75.7

N#CCC=CP

C-H: N#CC[C]=CP + [H]; 109.1
C-C: [C]#N + [CH2]C=CP; 104.2
C-H: N#CCC=[C]P + [H]; 104.2
C-C: [CH2]C#N + [CH]=CP; 92.1
C-P: [CH]=CCC#N + [PH2]; 82.6
C-H: N#C[CH]C=CP + [H]; 80.0
P-H: N#CCC=C[PH] + [H]; 76.2